Calculated electron affinities of radicals (gas phase, 298.15 K, ±2 kJ/mol)

radical,anion,electron affinity (kJ/mol)
[NH]C(=O)C1CCCC(S)N1,[NH-]C(=O)C1CCCC(S)N1,307
NC(=O)C1CCCC([S])N1,NC(=O)C1CCCC([S-])N1,242
[NH]C(=O)C1CCCC([N+](=O)[O-])N1,[NH-]C(=O)C1CCCC([N+](=O)[O-])N1,333
[NH]C(=O)C1CCCC(c2ccccc2)N1,[NH-]C(=O)C1CCCC(c2ccccc2)N1,304
NC(=O)C1CCCC(c2ccccc2)[N]1,NC(=O)C1CCCC(c2ccccc2)[N-]1,165